Bond strengths (calculated, gas phase, 298.15 K, some bonds left out, from a machine-learned potential, ±0.02 eV):

**OB(O)ONc1ccc(NCCc2onc3c2OCN3)nc1**

bond: radicals formed, bond dissociation enthalpy (eV)
B-O: hydroxyl radical ([OH]) + O[B]ONc1ccc(NCCc2onc3c2OCN3)nc1, 6.368
B-O: O[B]O + [O]Nc1ccc(NCCc2onc3c2OCN3)nc1, 4.281
N-O: [O]B(O)O + [NH]c1ccc(NCCc2onc3c2OCN3)nc1, 1.919
C-N: [NH]OB(O)O + [c]1ccc(NCCc2onc3c2OCN3)nc1, 3.613
C-N: OB(O)ONc1cc[c]nc1 + [NH]CCc1onc2c1OCN2, 4.397
C-N: [NH]c1ccc(NOB(O)O)cn1 + [CH2]Cc1onc2c1OCN2, 3.473
C-C: [CH2]Nc1ccc(NOB(O)O)cn1 + [CH2]c1onc2c1OCN2, 2.944
C-C: [CH2]CNc1ccc(NOB(O)O)cn1 + [c]1onc2c1OCN2, 4.936
O-H: [O]B(O)ONc1ccc(NCCc2onc3c2OCN3)nc1 + hydrogen atom ([H]), 5.202
N-H: OB(O)O[N]c1ccc(NCCc2onc3c2OCN3)nc1 + hydrogen atom ([H]), 3.117
C-H: OB(O)ONc1[c]cc(NCCc2onc3c2OCN3)nc1 + hydrogen atom ([H]), 4.881
C-H: OB(O)ONc1c[c]c(NCCc2onc3c2OCN3)nc1 + hydrogen atom ([H]), 4.893
N-H: OB(O)ONc1ccc([N]CCc2onc3c2OCN3)nc1 + hydrogen atom ([H]), 3.893
C-H: OB(O)ONc1ccc(N[CH]Cc2onc3c2OCN3)nc1 + hydrogen atom ([H]), 3.998
C-H: OB(O)ONc1ccc(NC[CH]c2onc3c2OCN3)nc1 + hydrogen atom ([H]), 3.786
C-H: OB(O)ONc1ccc(NCCc2onc3c2O[CH]N3)nc1 + hydrogen atom ([H]), 3.923
N-H: OB(O)ONc1ccc(NCCc2onc3c2OC[N]3)nc1 + hydrogen atom ([H]), 3.604
C-H: OB(O)ONc1[c]nc(NCCc2onc3c2OCN3)cc1 + hydrogen atom ([H]), 4.672

**OB(O)Oc1cnns1**

B-O: hydroxyl radical ([OH]) + O[B]Oc1cnns1, 6.352
B-O: O[B]O + [O]c1cnns1, 4.608
C-O: [O]B(O)O + [c]1cnns1, 4.698
O-H: [O]B(O)Oc1cnns1 + hydrogen atom ([H]), 5.107
C-H: OB(O)Oc1[c]nns1 + hydrogen atom ([H]), 5.092

**OB(O)Sc1ccc[nH]1**

B-O: hydroxyl radical ([OH]) + O[B]Sc1ccc[nH]1, 6.416
B-S: O[B]O + [S]c1ccc[nH]1, 3.767
C-S: OB(O)[S] + [c]1ccc[nH]1, 4.260
C-H: OB(O)Sc1[c]cc[nH]1 + hydrogen atom ([H]), 5.204
C-H: OB(O)Sc1c[c]c[nH]1 + hydrogen atom ([H]), 5.177
C-H: OB(O)Sc1cc[c][nH]1 + hydrogen atom ([H]), 5.193
N-H: OB(O)SC1=CC=C[N]1 + hydrogen atom ([H]), 4.050

**OB(O)c1c[nH]nn1**

B-O: hydroxyl radical ([OH]) + O[B]c1c[nH]nn1, 6.631
C-B: O[B]O + [c]1c[nH]nn1, 5.646
O-H: [O]B(O)c1c[nH]nn1 + hydrogen atom ([H]), 5.202
C-H: OB(O)c1[c][nH]nn1 + hydrogen atom ([H]), 5.278
N-H: OB(O)C1=C[N]N=N1 + hydrogen atom ([H]), 4.773

**OB(O)c1cc2c(nc1Oc1cccc3c1NCC3)CCC2**

B-O: hydroxyl radical ([OH]) + O[B]c1cc2c(nc1Oc1cccc3c1NCC3)CCC2, 6.539
C-B: O[B]O + [c]1cc2c(nc1Oc1cccc3c1NCC3)CCC2, 5.420
C-O: OB(O)c1[c]nc2c(c1)CCC2 + [O]c1cccc2c1NCC2, 3.296
C-O: [O]c1nc2c(cc1B(O)O)CCC2 + [c]1cccc2c1NCC2, 3.611
O-H: [O]B(O)c1cc2c(nc1Oc1cccc3c1NCC3)CCC2 + hydrogen atom ([H]), 5.100
C-H: OB(O)c1[c]c2c(nc1Oc1cccc3c1NCC3)CCC2 + hydrogen atom ([H]), 4.877
C-H: OB(O)c1cc2c(nc1Oc1[c]ccc3c1NCC3)CCC2 + hydrogen atom ([H]), 4.959
C-H: OB(O)c1cc2c(nc1Oc1c[c]cc3c1NCC3)CCC2 + hydrogen atom ([H]), 4.925
C-H: OB(O)c1cc2c(nc1Oc1cc[c]c3c1NCC3)CCC2 + hydrogen atom ([H]), 4.907
N-H: OB(O)c1cc2c(nc1Oc1cccc3c1[N]CC3)CCC2 + hydrogen atom ([H]), 3.695
C-H: OB(O)c1cc2c(nc1Oc1cccc3c1N[CH]C3)CCC2 + hydrogen atom ([H]), 3.956
C-H: OB(O)c1cc2c(nc1Oc1cccc3c1NC[CH]3)CCC2 + hydrogen atom ([H]), 3.695
C-H: OB(O)c1cc2c(nc1Oc1cccc3c1NCC3)[CH]CC2 + hydrogen atom ([H]), 3.729
C-H: OB(O)c1cc2c(nc1Oc1cccc3c1NCC3)C[CH]C2 + hydrogen atom ([H]), 4.210
C-H: OB(O)c1cc2c(nc1Oc1cccc3c1NCC3)CC[CH]2 + hydrogen atom ([H]), 3.799

**OB(O)c1ccc(C#CC2CCCC2)nc1**

B-O: hydroxyl radical ([OH]) + O[B]c1ccc(C#CC2CCCC2)nc1, 6.441
C-B: O[B]O + C(#CC1CCCC1)c1cc[c]cn1, 5.154
C-C: OB(O)c1cc[c]nc1 + [C]#CC1CCCC1, 5.784
C-C: [C]#Cc1ccc(B(O)O)cn1 + [CH]1CCCC1, 5.321
O-H: [O]B(O)c1ccc(C#CC2CCCC2)nc1 + hydrogen atom ([H]), 5.003
C-H: OB(O)c1[c]cc(C#CC2CCCC2)nc1 + hydrogen atom ([H]), 4.876
C-H: OB(O)c1c[c]c(C#CC2CCCC2)nc1 + hydrogen atom ([H]), 4.922
C-H: OB(O)c1ccc(C#C[C]2CCCC2)nc1 + hydrogen atom ([H]), 3.538
C-H: OB(O)c1ccc(C#CC2[CH]CCC2)nc1 + hydrogen atom ([H]), 4.221
C-H: OB(O)c1ccc(C#CC2C[CH]CC2)nc1 + hydrogen atom ([H]), 4.175
C-H: OB(O)c1[c]nc(C#CC2CCCC2)cc1 + hydrogen atom ([H]), 4.531